Calculated proton affinities (isolated molecules, 298.15 K, ±0.5 kcal/mol)

CCC(=O)C=CCS

ion formed         atom  proton affinity (kcal/mol)
CCC(=[OH+])C=CCS   O     204.7
CCC(=O)C=CC[SH2+]  S     195.8

CCC=CC(=O)CBr

ion formed         atom  proton affinity (kcal/mol)
CCC=CC(=[OH+])CBr  O     204.3

CCC=CC(=O)CC(=O)O

ion formed             atom  proton affinity (kcal/mol)
CCC=CC(=[OH+])CC(=O)O  O     213.1

CCC=CC(=O)CC(C)(C)C

ion formed               atom  proton affinity (kcal/mol)
CCC=CC(=[OH+])CC(C)(C)C  O     211.4

CCC=CC(=O)CC(C)C

ion formed            atom  proton affinity (kcal/mol)
CCC=CC(=[OH+])CC(C)C  O     210.3

CCC=CC(=O)CC(N)=O

ion formed             atom  proton affinity (kcal/mol)
CCC=CC(=O)CC(N)=[OH+]  O     220.0